## Calculated electron affinities of radicals (isolated molecules, 298.15 K, machine-learned potential, ±0.5 kcal/mol)

radical,anion,electron affinity (kcal/mol)
[CH2]S(=O)(=O)c1ccc(OC)nc1,[CH2-]S(=O)(=O)c1ccc(OC)nc1,56.7